## Reaction thermochemistry (computed, isolated molecules, 298.15 K, machine-learned potential, ±0.02 eV)

reaction                                                                          ΔH (eV)  ΔG (eV)
C=CC(=N)CC(=C)C + chlorine (ClCl) ⇌ C=CC(=N)CC(=C)CCl + hydrogen chloride (Cl)    -1.185   -1.152
C=CC(=N)CC(=C)C + hydrogen ([H][H]) ⇌ C=CC(N)CC(=C)C                              -0.821   -0.453
C=CCCS(C)=O + chlorine (ClCl) ⇌ C=CC(Cl)CS(C)=O + hydrogen chloride (Cl)          -1.279   -1.243
C=CCCS(C)=O + methane (C) ⇌ propene (C=CC) + CCS(C)=O                             0.092    0.018
COCC=CCN + bromine (BrBr) ⇌ COCC(Br)C(Br)CN                                       -1.295   -0.779
COCC=CCN + hydrogen bromide (Br) ⇌ COCCC(Br)CN                                    -0.897   -0.406
N#CC(N)CCC(=O)O ⇌ CCC(N)C#N + carbon dioxide (O=C=O)                              -0.275   -0.741
N#CC(N)CCC(=O)O + methane (C) ⇌ CCCC(=O)O + N#CCN                                 0.263    0.159
C=CC(N)C(=O)OCN + hydrogen ([H][H]) ⇌ CCC(N)C(=O)OCN                              -1.420   -1.033
C=CC(N)C(=O)OCN + chlorine (ClCl) ⇌ C=CC(N)C(=O)OC(N)Cl + hydrogen chloride (Cl)  -1.289   -1.251
COC(=N)CCF + methane (C) ⇌ CCF + COC(C)=N                                         0.043    -0.058
COC(=N)CCF + chlorine (ClCl) ⇌ COC(=N)C(Cl)CF + hydrogen chloride (Cl)            -1.172   -1.150
O=CCOCS + hydrogen peroxide (OO) ⇌ O=C(O)COCS + water (O)                         -3.840   -3.786
O=CCOCS + chlorine (ClCl) ⇌ O=CC(Cl)OCS + hydrogen chloride (Cl)                  -1.253   -1.262
Cc1cscc1C + nitric acid (O[N+](=O)[O-]) ⇌ Cc1csc([N+](=O)[O-])c1C + water (O)     -1.172   -1.125
Cc1cscc1C + chlorine (ClCl) ⇌ Cc1cscc1CCl + hydrogen chloride (Cl)                -1.188   -1.183